## Horse cut from silicon carbide, C29H76Si30, heated, 1.5 ps at each temperature, calculated

| temperature (K) | bonds left from before heating | pieces | outcome |
| --- | --- | --- | --- |
| 300 | 100% | 1 | holds its shape |
| 700 | 100% | 1 | holds its shape |
| 1100 | 100% | 1 | holds its shape |
| 1600 | 100% | 1 | holds its shape |
| 2200 | 100% | 1 | bends but holds |